Distorted molecules: computed positions (Å) and forces (eV/Å, ±0.009); atoms in the order of the SMILES, hydrogens last

# NCc1ccc(-c2ccc(F)cc2)cc1

Energy above the relaxed shape: 5.695 eV

| atom | x (Å) | y (Å) | z (Å) | Fx (eV/Å) | Fy (eV/Å) | Fz (eV/Å) |
| --- | --- | --- | --- | --- | --- | --- |
| N1 | -0.257 | 0.899 | 4.781 | -7.360 | -9.774 | 0.478 |
| C2 | -1.542 | 0.719 | 3.722 | 7.712 | 9.661 | -2.947 |
| C3 | -0.899 | 0.529 | 2.248 | -3.482 | 2.593 | 0.163 |
| C4 | -0.191 | -0.652 | 2.051 | 1.295 | -0.013 | 0.139 |
| C5 | 0.322 | -0.968 | 0.806 | 0.463 | 0.307 | -1.731 |
| C6 | -0.028 | -0.107 | -0.321 | 3.545 | -5.098 | 1.185 |
| C7 | 0.504 | -0.468 | -1.640 | -3.228 | 1.100 | -2.850 |
| C8 | -0.436 | -0.241 | -2.757 | 4.325 | -0.452 | -2.820 |
| C9 | 0.079 | -0.377 | -4.152 | 5.724 | -2.464 | 7.440 |
| C10 | 1.478 | -0.953 | -4.195 | -1.604 | 0.600 | -1.575 |
| F11 | 1.916 | -1.375 | -5.489 | -0.556 | 0.883 | 2.267 |
| C12 | 2.392 | -1.136 | -3.079 | -5.990 | 1.317 | -5.024 |
| C13 | 1.779 | -0.909 | -1.925 | 2.358 | 0.177 | 5.929 |
| C14 | -0.787 | 0.926 | -0.162 | -5.153 | 7.565 | 1.671 |
| C15 | -1.315 | 1.467 | 1.128 | 2.904 | -5.536 | 1.036 |
| H16 | -0.718 | 1.015 | 5.642 | -0.016 | 0.839 | 1.150 |
| H17 | 0.155 | 1.571 | 4.415 | 4.676 | 8.061 | -3.350 |
| H18 | -1.983 | 1.908 | 3.633 | 0.499 | -3.539 | 0.505 |
| H19 | -2.185 | 0.054 | 3.938 | -4.417 | -4.760 | 1.977 |
| H20 | 0.102 | -1.175 | 2.972 | -0.261 | -0.082 | -0.614 |
| H21 | 1.033 | -1.813 | 0.527 | -1.226 | 1.007 | 0.952 |
| H22 | -1.407 | 0.176 | -2.783 | -0.903 | 0.099 | 1.058 |
| H23 | -0.538 | -0.357 | -4.921 | -2.377 | 0.262 | -3.648 |
| H24 | 3.236 | -1.594 | -3.335 | 3.642 | -1.476 | -0.222 |
| H25 | 2.526 | -1.018 | -1.015 | -1.836 | 0.186 | -1.458 |
| H26 | -1.127 | 1.614 | -0.997 | 0.850 | -1.212 | 0.578 |
| H27 | -1.993 | 2.305 | 1.290 | 0.416 | -0.250 | -0.288 |

# O=C[C@@H]1NC(=O)[C@H]1CCO

Energy above the relaxed shape: 1.380 eV

| atom | x (Å) | y (Å) | z (Å) | Fx (eV/Å) | Fy (eV/Å) | Fz (eV/Å) |
| --- | --- | --- | --- | --- | --- | --- |
| O1 | 3.355 | -1.389 | 0.337 | -0.094 | 0.025 | 0.011 |
| C2 | 2.232 | -1.641 | -0.019 | 0.084 | -0.120 | -0.089 |
| C3 | 1.005 | -1.085 | 0.647 | 0.020 | 0.085 | -0.032 |
| N4 | -0.160 | -1.967 | 0.594 | -0.991 | 0.584 | -0.478 |
| C5 | -0.951 | -1.098 | -0.102 | -6.768 | -0.670 | -1.772 |
| O6 | -2.338 | -1.144 | -0.509 | 8.316 | 0.267 | 2.463 |
| C7 | 0.200 | -0.090 | -0.249 | -0.409 | -0.067 | -0.109 |
| C8 | -0.012 | 1.315 | 0.281 | -0.013 | 0.049 | 0.047 |
| C9 | -1.027 | 2.109 | -0.534 | -0.194 | -0.048 | -0.029 |
| O10 | -2.361 | 1.719 | -0.298 | 0.187 | 0.242 | 0.036 |
| H11 | 2.030 | -2.287 | -0.895 | 0.009 | 0.030 | 0.021 |
| H12 | 1.245 | -0.694 | 1.634 | -0.054 | -0.018 | 0.016 |
| H13 | -0.401 | -2.792 | 1.120 | -0.046 | -0.023 | -0.061 |
| H14 | 0.565 | -0.067 | -1.279 | -0.027 | -0.007 | 0.020 |
| H15 | -0.350 | 1.278 | 1.318 | -0.001 | -0.009 | -0.008 |
| H16 | 0.948 | 1.838 | 0.264 | 0.012 | -0.036 | -0.012 |
| H17 | -0.968 | 3.158 | -0.251 | 0.033 | 0.013 | 0.009 |
| H18 | -0.776 | 2.042 | -1.600 | 0.017 | -0.003 | 0.004 |
| H19 | -2.466 | 0.788 | -0.528 | -0.081 | -0.293 | -0.036 |